**Proton affinities, computed (gas phase, 298.15 K, machine-learned potential, ±0.02 eV)**

COC(O)(Cc1ccc(C#N)cc1)OC:

| ion formed | atom | proton affinity (eV) |
| --- | --- | --- |
| COC(O)(Cc1ccc(C#[NH+])cc1)OC | N | 8.634 |

NC(=O)PCc1cccs1:

| ion formed | atom | proton affinity (eV) |
| --- | --- | --- |
| NC(=[OH+])PCc1cccs1 | O | 9.267 |
| NC(=O)[PH2+]Cc1cccs1 | P | 8.986 |

CP(C)CC=CC(C)(C)C:

| ion formed | atom | proton affinity (eV) |
| --- | --- | --- |
| C[PH+](C)CC=CC(C)(C)C | P | 10.071 |

NC1(Oc2nocc2S(N)(=O)=O)CCCCO1:

| ion formed | atom | proton affinity (eV) |
| --- | --- | --- |
| NS(=O)(=O)c1conc1OC1([NH3+])CCCCO1 | N | 9.629 |

CC(O)=CC(=O)CCCl:

| ion formed | atom | proton affinity (eV) |
| --- | --- | --- |
| CC(O)=CC(=[OH+])CCCl | O | 8.892 |

COC(=O)c1nc(C(F)(F)F)c[nH]1:

| ion formed | atom | proton affinity (eV) |
| --- | --- | --- |
| COC(=O)c1[nH]cc(C(F)(F)F)[nH+]1 | N | 9.252 |
| COC(=[OH+])c1nc(C(F)(F)F)c[nH]1 | O | 8.602 |
| C[OH+]C(=O)c1nc(C(F)(F)F)c[nH]1 | O | 7.850 |

COC(=O)C1C=CC(CF)C=C1:

| ion formed | atom | proton affinity (eV) |
| --- | --- | --- |
| COC(=[OH+])C1C=CC(CF)C=C1 | O | 9.222 |
| C[OH+]C(=O)C1C=CC(CF)C=C1 | O | 8.476 |

OCc1ccnc(-c2ccccc2)n1:

| ion formed | atom | proton affinity (eV) |
| --- | --- | --- |
| OCc1ccnc(-c2ccccc2)[nH+]1 | N | 9.772 |
| OCc1cc[nH+]c(-c2ccccc2)n1 | N | 9.685 |

COc1cc(Cl)ccn1:

| ion formed | atom | proton affinity (eV) |
| --- | --- | --- |
| COc1cc(Cl)cc[nH+]1 | N | 9.541 |
| C[OH+]c1cc(Cl)ccn1 | O | 7.907 |

Nc1ccc(Cc2ccccc2)o1:

| ion formed | atom | proton affinity (eV) |
| --- | --- | --- |
| [NH3+]c1ccc(Cc2ccccc2)o1 | N | 8.983 |

COC(=O)c1c[nH]c(O)n1:

| ion formed | atom | proton affinity (eV) |
| --- | --- | --- |
| COC(=O)c1c[nH]c(O)[nH+]1 | N | 9.611 |
| COC(=[OH+])c1c[nH]c(O)n1 | O | 9.312 |
| C[OH+]C(=O)c1c[nH]c(O)n1 | O | 8.477 |
| COC(=O)c1c[nH]c([OH2+])n1 | O | 6.978 |

COC(=O)c1nc2ccc(F)cc2[nH]1:

| ion formed | atom | proton affinity (eV) |
| --- | --- | --- |
| COC(=O)c1[nH]c2cc(F)ccc2[nH+]1 | N | 9.697 |
| COC(=[OH+])c1nc2ccc(F)cc2[nH]1 | O | 8.877 |
| C[OH+]C(=O)c1nc2ccc(F)cc2[nH]1 | O | 8.132 |